Bond dissociation enthalpy by substituent, calculated (isolated molecules, 298.15 K, machine-learned potential, ±1.8 kJ/mol)

substituent	molecule	product	bond dissociation enthalpy (kJ/mol)
4-methoxyphenyl	COc1ccc(CC(Br)CCO)cc1	COc1ccc([CH]C(Br)CCO)cc1 + [H]	362.8
4-(trifluoromethyl)phenyl	OCCC(Br)Cc1ccc(C(F)(F)F)cc1	OCCC(Br)[CH]c1ccc(C(F)(F)F)cc1 + [H]	364.4
propynyl	CC#CCC(Br)CCO	CC#C[CH]C(Br)CCO + [H]	367.5
tert-butyl	CC(C)(C)CC(Br)CCO	CC(C)(C)[CH]C(Br)CCO + [H]	397.3
cyclopropyl	OCCC(Br)CC1CC1	OCCC(Br)[CH]C1CC1 + [H]	398.5
benzyl	OCCC(Br)CCc1ccccc1	OCCC(Br)[CH]Cc1ccccc1 + [H]	405.9
fluoro	OCCC(Br)CF	OCCC(Br)[CH]F + [H]	410.2
H	CC(Br)CCO	[CH2]C(Br)CCO + [H]	417.5

substituent	molecule	product	bond dissociation enthalpy (kJ/mol)
cyano	CCSCC#N	CC[S] + [CH2]C#N	272.5
dimethylamino	CCSCN(C)C	CC[S] + [CH2]N(C)C	276.5
formyl	CCSCC=O	CC[S] + [CH2]C=O	281.0
mercapto	CCSCS	CC[S] + [CH2]S	282.3
acetamido	CCSCNC(C)=O	CC[S] + [CH2]NC(C)=O	287.5
hydroxy	CCSCO	CC[S] + [CH2]O	301.6
allyl	C=CCCSCC	[CH2]CC=C + CC[S]	307.2
benzyl	CCSCCc1ccccc1	CC[S] + [CH2]Cc1ccccc1	310.6

substituent	molecule	product	bond dissociation enthalpy (kJ/mol)
amino	N=C(CCl)OCN	N=[C]OCN + [CH2]Cl	379.3
H	COC(=N)CCl	CO[C]=N + [CH2]Cl	383.6
fluoro	N=C(CCl)OCF	N=[C]OCF + [CH2]Cl	387.1
trifluoromethoxy	N=C(CCl)OCOC(F)(F)F	N=[C]OCOC(F)(F)F + [CH2]Cl	389.5
methylsulfonyl	CS(=O)(=O)COC(=N)CCl	CS(=O)(=O)CO[C]=N + [CH2]Cl	390.1
carboxy	N=C(CCl)OCC(=O)O	N=[C]OCC(=O)O + [CH2]Cl	390.8